## Calculated bond lengths and angles (isolated molecules, atoms numbered as in the SMILES, hydrogens last)

### C#Cc1ccc([N+](=O)[O-])cn1

bond: length (Å)
- C1#C2: 1.206
- C2-C3: 1.433
- C3:C4: 1.399
- C4:C5: 1.383
- C5:C6: 1.384
- C6-N7: 1.464
- N7=O8: 1.222
- N7-O9: 1.221
- C6:C10: 1.388
- C10:N11: 1.330
- N11:C3: 1.342

angle: value (degrees)
- C1-C2-C3: 178.3
- C2-C3-C4: 119.6
- C2-C3-N11: 117.0
- C4-C3-N11: 123.4
- C3-C4-C5: 118.9
- C4-C5-C6: 117.1
- C5-C6-N7: 119.6
- C5-C6-C10: 120.9
- N7-C6-C10: 119.5
- C6-N7-O8: 117.3
- C6-N7-O9: 117.5
- O8-N7-O9: 125.2
- C6-C10-N11: 122.1
- C10-N11-C3: 117.6

### C#Cc1ccc([N+](=O)[O-])nc1

bond: length (Å)
- C1#C2: 1.206
- C2-C3: 1.427
- C3:C4: 1.396
- C4:C5: 1.386
- C5:C6: 1.385
- C6-N7: 1.488
- N7=O8: 1.225
- N7-O9: 1.213
- C6:N10: 1.315
- N10:C11: 1.330
- C11:C3: 1.400

angle: value (degrees)
- C1-C2-C3: 179.9
- C2-C3-C4: 121.5
- C2-C3-C11: 120.4
- C4-C3-C11: 118.1
- C3-C4-C5: 119.1
- C4-C5-C6: 116.7
- C5-C6-N7: 118.4
- C5-C6-N10: 126.2
- N7-C6-N10: 115.4
- C6-N7-O8: 116.1
- C6-N7-O9: 118.1
- O8-N7-O9: 125.8
- C6-N10-C11: 116.7
- N10-C11-C3: 123.2